Bonds broken and formed, calculated (isolated molecules, 298.15 K, bond dissociation enthalpies in kJ/mol, from a machine-learned potential, ±2 kJ/mol)

CC=CC(=O)CC#N + ammonia, N -> N#CCC(=O)C=CCN + hydrogen, [H][H]; broken C-H in CC=CC(=O)CC#N 352.6, N-H in ammonia, N 448.6; formed C-N in N#CCC(=O)C=CCN 284.8, H-H in hydrogen, [H][H] 435.4; ΔH 801.2 - 720.2 = 81.0 kJ/mol

CP(C)CCC(F)Cl + methane, C -> CCCC(F)Cl + CPC; broken C-P in CP(C)CCC(F)Cl 304.9, C-H in methane, C 438.0; formed C-C in CCCC(F)Cl 375.8, P-H in CPC 335.3; ΔH 742.9 - 711.1 = 31.8 kJ/mol